Computed reaction energies (isolated molecules, 298.15 K, ±0.02 eV)

reaction: type; heat of reaction (eV); Gibbs energy of reaction (eV); log10 K
- N=C(CC=O)C(F)F + hydrogen, [H][H] → NC(CC=O)C(F)F: hydrogenation of the C=N bond; -1.167; -0.777; 13.1
- N=C(CC=O)C(F)F + hydrogen, [H][H] → N=C(CCO)C(F)F: hydrogenation of the C=O bond; -0.862; -0.471; 8.0